Bond lengths and angles (calculated, gas phase, atoms numbered as in the SMILES, hydrogens last)

ON[C@]1(/C=N/c2ccc3ccoc3c2)CCN[C@H]2CCCC[C@H]21

| bond | length (Å) |
| --- | --- |
| O1-N2 | 1.443 |
| N2-C3 | 1.469 |
| C3-C4 | 1.516 |
| C4=N5 | 1.270 |
| N5-C6 | 1.411 |
| C6:C7 | 1.407 |
| C7:C8 | 1.383 |
| C8:C9 | 1.399 |
| C9:C10 | 1.441 |
| C10:C11 | 1.351 |
| C11:O12 | 1.370 |
| O12:C13 | 1.363 |
| C13:C14 | 1.385 |
| C3-C15 | 1.527 |
| C15-C16 | 1.525 |
| C16-N17 | 1.458 |
| N17-C18 | 1.462 |
| C18-C19 | 1.524 |
| C19-C20 | 1.525 |
| C20-C21 | 1.524 |
| C21-C22 | 1.526 |
| C22-C23 | 1.532 |
| C23-C3 | 1.547 |
| C14:C6 | 1.392 |
| C23-C18 | 1.542 |
| C13:C9 | 1.396 |

| angle | value (degrees) |
| --- | --- |
| O1-N2-C3 | 107.9 |
| N2-C3-C4 | 110.2 |
| N2-C3-C15 | 110.2 |
| N2-C3-C23 | 105.5 |
| C4-C3-C15 | 110.2 |
| C4-C3-C23 | 109.9 |
| C15-C3-C23 | 110.7 |
| C3-C4-N5 | 120.0 |
| C4-N5-C6 | 118.3 |
| N5-C6-C7 | 117.6 |
| N5-C6-C14 | 121.3 |
| C7-C6-C14 | 121.0 |
| C6-C7-C8 | 121.3 |
| C7-C8-C9 | 118.6 |

ON[C@]1(/C=N\c2ccc3ccoc3c2)CCN[C@H]2CCCC[C@H]21

| bond | length (Å) |
| --- | --- |
| O1-N2 | 1.422 |
| N2-C3 | 1.466 |
| C3-C4 | 1.533 |
| C4=N5 | 1.274 |
| N5-C6 | 1.411 |
| C6:C7 | 1.409 |
| C7:C8 | 1.385 |
| C8:C9 | 1.397 |
| C9:C10 | 1.441 |
| C10:C11 | 1.350 |
| C11:O12 | 1.372 |
| O12:C13 | 1.361 |
| C13:C14 | 1.385 |
| C3-C15 | 1.535 |
| C15-C16 | 1.516 |
| C16-N17 | 1.460 |
| N17-C18 | 1.461 |
| C18-C19 | 1.524 |
| C19-C20 | 1.524 |
| C20-C21 | 1.523 |
| C21-C22 | 1.525 |
| C22-C23 | 1.530 |
| C23-C3 | 1.549 |
| C14:C6 | 1.393 |
| C23-C18 | 1.537 |
| C13:C9 | 1.397 |

| angle | value (degrees) |
| --- | --- |
| O1-N2-C3 | 111.7 |
| N2-C3-C4 | 113.5 |
| N2-C3-C15 | 108.4 |
| N2-C3-C23 | 106.0 |
| C4-C3-C15 | 106.8 |
| C4-C3-C23 | 111.8 |
| C15-C3-C23 | 110.3 |
| C3-C4-N5 | 131.0 |
| C4-N5-C6 | 122.9 |
| N5-C6-C7 | 118.5 |
| N5-C6-C14 | 120.5 |
| C7-C6-C14 | 120.7 |
| C6-C7-C8 | 121.4 |
| C7-C8-C9 | 118.6 |

ON[C@]1(/N=C/c2ccccc2)CCS[C@H]2OCCC[C@@H]21

| bond | length (Å) |
| --- | --- |
| O1-N2 | 1.439 |
| N2-C3 | 1.463 |
| C3-N4 | 1.464 |
| N4=C5 | 1.270 |
| C5-C6 | 1.471 |
| C6:C7 | 1.394 |
| C7:C8 | 1.391 |
| C8:C9 | 1.389 |
| C9:C10 | 1.395 |
| C10:C11 | 1.386 |
| C3-C12 | 1.538 |
| C12-C13 | 1.515 |
| C13-S14 | 1.809 |
| S14-C15 | 1.814 |
| C15-O16 | 1.418 |
| O16-C17 | 1.419 |
| C17-C18 | 1.515 |
| C18-C19 | 1.523 |
| C19-C20 | 1.533 |
| C20-C3 | 1.549 |
| C11:C6 | 1.398 |
| C20-C15 | 1.527 |

| angle | value (degrees) |
| --- | --- |
| O1-N2-C3 | 109.2 |
| N2-C3-N4 | 117.6 |
| N2-C3-C12 | 108.1 |
| N2-C3-C20 | 107.4 |
| N4-C3-C12 | 106.2 |
| N4-C3-C20 | 104.7 |
| C12-C3-C20 | 112.9 |
| C3-N4-C5 | 120.9 |
| N4-C5-C6 | 121.8 |
| C5-C6-C7 | 119.0 |
| C5-C6-C11 | 121.5 |
| C7-C6-C11 | 119.5 |
| C6-C7-C8 | 120.5 |
| C7-C8-C9 | 119.8 |

ON[C@]1(/N=C/c2ccccc2)CCS[C@@H]2OCCC[C@H]21

| bond | length (Å) |
| --- | --- |
| O1-N2 | 1.440 |
| N2-C3 | 1.469 |
| C3-N4 | 1.455 |
| N4=C5 | 1.270 |
| C5-C6 | 1.470 |
| C6:C7 | 1.394 |
| C7:C8 | 1.391 |
| C8:C9 | 1.389 |
| C9:C10 | 1.395 |
| C10:C11 | 1.386 |
| C3-C12 | 1.533 |
| C12-C13 | 1.527 |
| C13-S14 | 1.829 |
| S14-C15 | 1.808 |
| C15-O16 | 1.406 |
| O16-C17 | 1.424 |
| C17-C18 | 1.518 |
| C18-C19 | 1.527 |
| C19-C20 | 1.529 |
| C20-C3 | 1.557 |
| C11:C6 | 1.398 |
| C20-C15 | 1.527 |

| angle | value (degrees) |
| --- | --- |
| O1-N2-C3 | 109.1 |
| N2-C3-N4 | 113.0 |
| N2-C3-C12 | 112.4 |
| N2-C3-C20 | 104.6 |
| N4-C3-C12 | 105.6 |
| N4-C3-C20 | 109.8 |
| C12-C3-C20 | 111.5 |
| C3-N4-C5 | 119.8 |
| N4-C5-C6 | 121.7 |
| C5-C6-C7 | 119.1 |
| C5-C6-C11 | 121.4 |
| C7-C6-C11 | 119.4 |
| C6-C7-C8 | 120.5 |
| C7-C8-C9 | 119.8 |

ONC1(NCc2ncnc3cnccc23)CCC1

| bond | length (Å) |
| --- | --- |
| O1-N2 | 1.440 |
| N2-C3 | 1.459 |
| C3-N4 | 1.454 |
| N4-C5 | 1.462 |
| C5-C6 | 1.504 |
| C6:N7 | 1.314 |
| N7:C8 | 1.363 |
| C8:N9 | 1.307 |
| N9:C10 | 1.362 |
| C10:C11 | 1.419 |
| C11:N12 | 1.311 |
| N12:C13 | 1.362 |
| C13:C14 | 1.370 |
| C14:C15 | 1.412 |
| C3-C16 | 1.548 |
| C16-C17 | 1.545 |
| C17-C18 | 1.546 |
| C18-C3 | 1.537 |
| C15:C6 | 1.425 |
| C15:C10 | 1.403 |

| angle | value (degrees) |
| --- | --- |
| O1-N2-C3 | 107.6 |
| N2-C3-N4 | 116.2 |
| N2-C3-C16 | 106.6 |
| N2-C3-C18 | 110.0 |
| N4-C3-C16 | 117.9 |
| N4-C3-C18 | 114.0 |
| C16-C3-C18 | 88.8 |
| C3-N4-C5 | 114.8 |
| N4-C5-C6 | 110.8 |
| C5-C6-N7 | 117.3 |
| C5-C6-C15 | 121.8 |
| N7-C6-C15 | 120.9 |
| C6-N7-C8 | 117.5 |
| N7-C8-N9 | 127.4 |

ON[C@]1(O[C@H](C(F)F)[C@]23CCCC[C@H]2C3)CS[C@@H](Br)C1

| bond | length (Å) |
| --- | --- |
| O1-N2 | 1.428 |
| N2-C3 | 1.455 |
| C3-O4 | 1.408 |
| O4-C5 | 1.418 |
| C5-C6 | 1.518 |
| C6-F7 | 1.353 |
| C6-F8 | 1.363 |
| C5-C9 | 1.515 |
| C9-C10 | 1.517 |
| C10-C11 | 1.526 |
| C11-C12 | 1.522 |
| C12-C13 | 1.526 |
| C13-C14 | 1.523 |
| C14-C15 | 1.506 |
| C3-C16 | 1.532 |
| C16-S17 | 1.816 |
| S17-C18 | 1.818 |
| C18-Br19 | 1.952 |
| C18-C20 | 1.518 |
| C20-C3 | 1.524 |
| C14-C9 | 1.519 |
| C15-C9 | 1.503 |

| angle | value (degrees) |
| --- | --- |
| O1-N2-C3 | 109.9 |
| N2-C3-O4 | 109.6 |
| N2-C3-C16 | 107.2 |
| N2-C3-C20 | 115.2 |
| O4-C3-C16 | 114.1 |
| O4-C3-C20 | 106.0 |
| C16-C3-C20 | 104.8 |
| C3-O4-C5 | 117.2 |
| O4-C5-C6 | 108.1 |
| O4-C5-C9 | 111.3 |
| C6-C5-C9 | 112.0 |
| C5-C6-F7 | 111.6 |
| C5-C6-F8 | 109.8 |
| F7-C6-F8 | 106.8 |